Conformers (calculated, gas phase, atoms numbered as in the SMILES, hydrogens last, machine-learned potential, ±0.4 kJ/mol)

**NC[C@@H]1[C@H](CO)N(CCCc2nnn[nH]2)[C@H]1C(F)(F)F**

| conformer | shape | energy above the lowest (kJ/mol) |
| --- | --- | --- |
| 1 | H21-N1-C2-C3 -70°; N1-C2-C3-C4 -75°; C3-C4-C5-O6 71°; C4-C5-O6-H29 -70°; C4-N7-C8-C9 -164°; hydrogen bond O6-H···N1 2.01 Å | 0.00 |
| 2 | H21-N1-C2-C3 99°; N1-C2-C3-C4 60°; C3-C4-C5-O6 69°; C4-C5-O6-H29 68°; C4-N7-C8-C9 -140°; hydrogen bond N15-H···N1 2.23 Å; hydrogen bond N15-H···N7 2.16 Å | 4.33 |
| 3 | H21-N1-C2-C3 -70°; N1-C2-C3-C4 -77°; C3-C4-C5-O6 68°; C4-C5-O6-H29 -70°; C4-N7-C8-C9 -73°; hydrogen bond O6-H···N1 1.95 Å | 4.81 |
| 4 | H21-N1-C2-C3 -168°; N1-C2-C3-C4 -78°; C3-C4-C5-O6 75°; C4-C5-O6-H29 167°; C4-N7-C8-C9 173°; hydrogen bond N1-H···O6 2.24 Å | 6.69 |
| 5 | H21-N1-C2-C3 -165°; N1-C2-C3-C4 67°; C3-C4-C5-O6 176°; C4-C5-O6-H29 -179°; C4-N7-C8-C9 74° | 7.05 |

**NC[C@@H]1[C@@](Cl)(CC(=O)C2CCC2)CC[C@@H]2SCC[C@]21F**

| conformer | shape | energy above the lowest (kJ/mol) |
| --- | --- | --- |
| 1 | H21-N1-C2-C3 177°; N1-C2-C3-C4 -86°; C3-C4-C6-C7 60°; C4-C6-C7-O8 -1°; C6-C7-C9-C10 72°; C2 on C3 equatorial; Cl5 on C4 axial; C6 on C4 equatorial; S16 on C15 equatorial; C18 on C19 equatorial; F20 on C19 axial | 0.00 |
| 2 | H21-N1-C2-C3 67°; N1-C2-C3-C4 -149°; C3-C4-C6-C7 55°; C4-C6-C7-O8 14°; C6-C7-C9-C10 87°; C2 on C3 equatorial; Cl5 on C4 axial; C6 on C4 equatorial; S16 on C15 equatorial; C18 on C19 equatorial; F20 on C19 axial | 2.83 |
| 3 | H21-N1-C2-C3 -65°; N1-C2-C3-C4 -80°; C3-C4-C6-C7 58°; C4-C6-C7-O8 3°; C6-C7-C9-C10 79°; C2 on C3 equatorial; Cl5 on C4 axial; C6 on C4 equatorial; S16 on C15 equatorial; C18 on C19 equatorial; F20 on C19 axial | 5.32 |
| 4 | H21-N1-C2-C3 73°; N1-C2-C3-C4 -151°; C3-C4-C6-C7 52°; C4-C6-C7-O8 77°; C6-C7-C9-C10 145°; C2 on C3 equatorial; Cl5 on C4 axial; C6 on C4 equatorial; S16 on C15 equatorial; C18 on C19 equatorial; F20 on C19 axial | 9.43 |
| 5 | H21-N1-C2-C3 44°; N1-C2-C3-C4 58°; C3-C4-C6-C7 56°; C4-C6-C7-O8 8°; C6-C7-C9-C10 -167°; C2 on C3 equatorial; Cl5 on C4 axial; C6 on C4 equatorial; S16 on C15 equatorial; C18 on C19 equatorial; F20 on C19 axial | 15.81 |

**NC[C@@H]1[C@@](Cl)(CC(=O)C2CCC2)CC[C@H]2SCC[C@@]12F**

| conformer | shape | energy above the lowest (kJ/mol) |
| --- | --- | --- |
| 1 | H21-N1-C2-C3 64°; N1-C2-C3-C4 -133°; C3-C4-C6-C7 57°; C4-C6-C7-O8 -59°; C6-C7-C9-C10 174°; C2 on C3 equatorial; Cl5 on C4 axial; C6 on C4 equatorial; S16 on C15 axial; C18 on C19 equatorial; F20 on C19 axial | 0.00 |
| 2 | H21-N1-C2-C3 74°; N1-C2-C3-C4 -132°; C3-C4-C6-C7 -50°; C4-C6-C7-O8 96°; C6-C7-C9-C10 180°; C2 on C3 equatorial; Cl5 on C4 axial; C6 on C4 equatorial; S16 on C15 axial; C18 on C19 equatorial; F20 on C19 axial; hydrogen bond N1-H···O8 2.19 Å | 2.79 |
| 3 | H21-N1-C2-C3 73°; N1-C2-C3-C4 -133°; C3-C4-C6-C7 -48°; C4-C6-C7-O8 95°; C6-C7-C9-C10 -86°; C2 on C3 equatorial; Cl5 on C4 axial; C6 on C4 equatorial; S16 on C15 axial; C18 on C19 equatorial; F20 on C19 axial; hydrogen bond N1-H···O8 2.18 Å | 4.53 |
| 4 | H21-N1-C2-C3 68°; N1-C2-C3-C4 -126°; C3-C4-C6-C7 -175°; C4-C6-C7-O8 -83°; C6-C7-C9-C10 112°; C2 on C3 equatorial; Cl5 on C4 axial; C6 on C4 equatorial; S16 on C15 axial; C18 on C19 equatorial; F20 on C19 axial | 10.24 |
| 5 | H21-N1-C2-C3 -64°; N1-C2-C3-C4 -78°; C3-C4-C6-C7 59°; C4-C6-C7-O8 4°; C6-C7-C9-C10 125° | 11.38 |

**NC[C@@H]1[C@](Cl)(CC(=O)C2CCC2)CC[C@@H]2SCC[C@]21F**

| conformer | shape | energy above the lowest (kJ/mol) |
| --- | --- | --- |
| 1 | H21-N1-C2-C3 72°; N1-C2-C3-C4 51°; C3-C4-C6-C7 60°; C4-C6-C7-O8 -14°; C6-C7-C9-C10 70° | 0.00 |
| 2 | H21-N1-C2-C3 -91°; N1-C2-C3-C4 -150°; C3-C4-C6-C7 58°; C4-C6-C7-O8 24°; C6-C7-C9-C10 -175°; C2 on C3 equatorial; Cl5 on C4 equatorial; C6 on C4 axial; S16 on C15 equatorial; C18 on C19 equatorial; F20 on C19 axial | 3.14 |
| 3 | H21-N1-C2-C3 158°; N1-C2-C3-C4 175°; C3-C4-C6-C7 61°; C4-C6-C7-O8 -22°; C6-C7-C9-C10 68° | 7.46 |
| 4 | H21-N1-C2-C3 69°; N1-C2-C3-C4 53°; C3-C4-C6-C7 173°; C4-C6-C7-O8 27°; C6-C7-C9-C10 -59° | 10.43 |
| 5 | H21-N1-C2-C3 -69°; N1-C2-C3-C4 -82°; C3-C4-C6-C7 170°; C4-C6-C7-O8 82°; C6-C7-C9-C10 136° | 12.39 |

**NC[C@@H]1[C@@](Cl)(NO)[C@@H](NN)CN(C(F)F)[C@@]1(N)C=O**

| conformer | shape | energy above the lowest (kJ/mol) |
| --- | --- | --- |
| 1 | H20-N1-C2-C3 180°; N1-C2-C3-C4 -103°; C3-C4-N6-O7 176°; C4-N6-O7-H26 -91°; C4-C8-N9-N10 -91°; C2 on C3 equatorial; Cl5 on C4 axial; N6 on C4 equatorial; N9 on C8 axial; C13 on N12 equatorial; N17 on C16 axial; C18 on C16 equatorial | 0.00 |
| 2 | H20-N1-C2-C3 157°; N1-C2-C3-C4 -179°; C3-C4-N6-O7 -178°; C4-N6-O7-H26 53°; C4-C8-N9-N10 56°; hydrogen bond N9-H···O7 2.28 Å | 11.80 |
| 3 | H20-N1-C2-C3 173°; N1-C2-C3-C4 -62°; C3-C4-N6-O7 58°; C4-N6-O7-H26 89°; C4-C8-N9-N10 -166°; hydrogen bond N6-H···N1 2.07 Å | 13.51 |
| 4 | H20-N1-C2-C3 64°; N1-C2-C3-C4 39°; C3-C4-N6-O7 179°; C4-N6-O7-H26 55°; C4-C8-N9-N10 55°; hydrogen bond N6-H···N1 2.17 Å | 18.30 |
| 5 | H20-N1-C2-C3 -150°; N1-C2-C3-C4 88°; C3-C4-N6-O7 -172°; C4-N6-O7-H26 104°; C4-C8-N9-N10 72°; hydrogen bond N10-H···O7 2.06 Å; hydrogen bond N17-H···N1 2.13 Å | 39.18 |

**NC[C@@H]1[C@@](Cl)(NO)[C@@H](NN)CN(C(F)F)[C@]1(N)C=O**

| conformer | shape | energy above the lowest (kJ/mol) |
| --- | --- | --- |
| 1 | H20-N1-C2-C3 -180°; N1-C2-C3-C4 -87°; C3-C4-N6-O7 -70°; C4-N6-O7-H26 84°; C4-C8-N9-N10 -175°; C2 on C3 equatorial; Cl5 on C4 axial; N6 on C4 equatorial; N9 on C8 axial; C13 on N12 equatorial; N17 on C16 equatorial; C18 on C16 axial; hydrogen bond O7-H···N1 1.82 Å | 0.00 |
| 2 | H20-N1-C2-C3 167°; N1-C2-C3-C4 72°; C3-C4-N6-O7 179°; C4-N6-O7-H26 -81°; C4-C8-N9-N10 -178°; hydrogen bond N17-H···O19 2.10 Å | 33.05 |
| 3 | H20-N1-C2-C3 71°; N1-C2-C3-C4 -162°; C3-C4-N6-O7 171°; C4-N6-O7-H26 -91°; C4-C8-N9-N10 -175°; hydrogen bond N9-H···N17 2.15 Å | 34.76 |